**Enthalpies of homolysis (calculated, isolated molecules, 298.15 K, ±0.02 eV)**

CN(C)C(C)(C)CO:

bond: radicals formed | enthalpy of homolysis (eV)
- C-N: [CH3] + C[N]C(C)(C)CO | 3.303
- C-N: C[N]C + C[C](C)CO | 3.358
- C-C: C[C](C)N(C)C + [CH2]O | 3.472
- C-C: C[C](CO)N(C)C + [CH3] | 3.581
- C-H: [CH2]N(C)C(C)(C)CO + [H] | 4.002
- C-H: CN(C)C(C)(C)[CH]O + [H] | 4.044
- C-O: [CH2]C(C)(C)N(C)C + [OH] | 4.201
- C-H: [CH2]C(C)(CO)N(C)C + [H] | 4.420
- O-H: CN(C)C(C)(C)C[O] + [H] | 4.506

CN(c1cnsn1)C(N)C(F)F:

- C-N: C[N]c1cnsn1 + N[CH]C(F)F | 2.943
- C-N: [CH3] + NC([N]c1cnsn1)C(F)F | 3.156
- C-N: CN([CH]C(F)F)c1cnsn1 + [NH2] | 3.503
- C-C: CN([CH]N)c1cnsn1 + F[CH]F | 3.757
- C-H: CN([C](N)C(F)F)c1cnsn1 + [H] | 3.947
- C-H: [CH2]N(c1cnsn1)C(N)C(F)F + [H] | 4.054
- C-N: C[N]C(N)C(F)F + [c]1cnsn1 | 4.356
- C-H: CN(c1cnsn1)C(N)[C](F)F + [H] | 4.444
- N-H: CN(c1cnsn1)C([NH])C(F)F + [H] | 4.491
- C-H: CN(c1[c]nsn1)C(N)C(F)F + [H] | 4.840
- C-F: CN(c1cnsn1)C(N)[CH]F + [F] | 5.223

C=Cc1ccc(SC)[nH]1:

- C-S: C=Cc1ccc([S])[nH]1 + [CH3] | 2.432
- N-H: C=CC1=CC=C(SC)[N]1 + [H] | 3.622
- C-S: C=Cc1cc[c][nH]1 + C[S] | 4.081
- C-H: [CH2]Sc1ccc(C=C)[nH]1 + [H] | 4.139
- C-H: C=[C]c1ccc(SC)[nH]1 + [H] | 4.503
- C-H: [CH]=Cc1ccc(SC)[nH]1 + [H] | 4.810
- C-H: C=Cc1[c]cc(SC)[nH]1 + [H] | 5.168
- C-H: C=Cc1c[c]c(SC)[nH]1 + [H] | 5.199
- C-C: [CH]=C + CSc1cc[c][nH]1 | 5.404

CCc1cccc(C=CCSC)c1:

- C-S: [CH2]C=Cc1cccc(CC)c1 + C[S] | 2.391
- C-S: CCc1cccc(C=CC[S])c1 + [CH3] | 3.249
- C-C: [CH3] + [CH2]c1cccc(C=CCSC)c1 | 3.360
- C-H: CCc1cccc(C=C[CH]SC)c1 + [H] | 3.390
- C-H: C[CH]c1cccc(C=CCSC)c1 + [H] | 3.787
- C-C: [CH]=Cc1cccc(CC)c1 + [CH2]SC | 4.102
- C-H: [CH2]SCC=Cc1cccc(CC)c1 + [H] | 4.125
- C-H: [CH2]Cc1cccc(C=CCSC)c1 + [H] | 4.410
- C-C: [CH2]C + CSCC=Cc1c[c]ccc1 | 4.430
- C-H: CCc1cccc([C]=CCSC)c1 + [H] | 4.510
- C-H: CCc1cccc(C=[C]CSC)c1 + [H] | 4.740
- C-H: CCc1[c]c(C=CCSC)ccc1 + [H] | 4.857
- C-H: CCc1cc[c]c(C=CCSC)c1 + [H] | 4.874
- C-H: CCc1c[c]cc(C=CCSC)c1 + [H] | 4.875
- C-H: CCc1[c]ccc(C=CCSC)c1 + [H] | 4.893
- C-C: CCc1c[c]ccc1 + [CH]=CCSC | 5.075

CC(C)(C)N1CCN(C#N)CC1:

- C-N: C[C](C)C + N#CN1CC[N]CC1 | 3.331
- C-C: [CH3] + C[C](C)N1CCN(C#N)CC1 | 3.541
- C-H: CC(C)(C)N1[CH]CN(C#N)CC1 + [H] | 4.003
- C-H: CC(C)(C)N1C[CH]N(C#N)CC1 + [H] | 4.157
- C-H: [CH2]C(C)(C)N1CCN(C#N)CC1 + [H] | 4.392
- C-N: CC(C)(C)N1CC[N]CC1 + [C]#N | 4.818